Computed bond strengths (isolated molecules, 298.15 K, ±2 kJ/mol)

Cc1ccc(CCCCC(=O)O)cc1

bond	radicals formed	bond dissociation enthalpy (kJ/mol)
C-C	methyl radical ([CH3]) + O=C(O)CCCCc1cc[c]cc1	432
C-C	Cc1cc[c]cc1 + [CH2]CCCC(=O)O	432
C-C	[CH2]c1ccc(C)cc1 + [CH2]CCC(=O)O	324
C-C	[CH2]Cc1ccc(C)cc1 + [CH2]CC(=O)O	377
C-C	[CH2]CCc1ccc(C)cc1 + [CH2]C(=O)O	361
C-C	[CH2]CCCc1ccc(C)cc1 + O=[C]O	390
C-O	Cc1ccc(CCCC[C]=O)cc1 + hydroxyl radical ([OH])	458
C-H	[CH2]c1ccc(CCCCC(=O)O)cc1 + hydrogen atom ([H])	374
C-H	Cc1[c]cc(CCCCC(=O)O)cc1 + hydrogen atom ([H])	470
C-H	Cc1c[c]c(CCCCC(=O)O)cc1 + hydrogen atom ([H])	470
C-H	Cc1ccc([CH]CCCC(=O)O)cc1 + hydrogen atom ([H])	364
C-H	Cc1ccc(C[CH]CCC(=O)O)cc1 + hydrogen atom ([H])	416
C-H	Cc1ccc(CC[CH]CC(=O)O)cc1 + hydrogen atom ([H])	420
C-H	Cc1ccc(CCC[CH]C(=O)O)cc1 + hydrogen atom ([H])	393
O-H	Cc1ccc(CCCCC([O])=O)cc1 + hydrogen atom ([H])	458

ClCCCCC1CO1

bond	radicals formed	bond dissociation enthalpy (kJ/mol)
C-Cl	chlorine atom ([Cl]) + [CH2]CCCC1CO1	356
C-C	[CH2]Cl + [CH2]CCC1CO1	371
C-C	[CH2]CCl + [CH2]CC1CO1	374
C-C	[CH2]CCCl + [CH2]C1CO1	366
C-C	[CH2]CCCCl + [CH]1CO1	402
C-H	Cl[CH]CCCC1CO1 + hydrogen atom ([H])	408
C-H	ClC[CH]CCC1CO1 + hydrogen atom ([H])	409
C-H	ClCC[CH]CC1CO1 + hydrogen atom ([H])	413
C-H	ClCCC[CH]C1CO1 + hydrogen atom ([H])	403
C-H	ClCCCC[C]1CO1 + hydrogen atom ([H])	427
C-H	ClCCCCC1[CH]O1 + hydrogen atom ([H])	433